**Vibrations, computed (isolated molecules, harmonic)**

COCc1c[nH]c2ccccc12, C10H11NO:

Vibrational wavenumbers, cm⁻¹: 38, 78, 124, 174, 206, 221, 291, 340, 388, 428, 451, 473, 541, 583, 600, 647, 741, 753, 770, 785, 817, 859, 893, 942, 950, 986, 1012, 1030, 1091, 1108, 1138, 1156, 1169, 1185, 1217, 1256, 1270, 1305, 1329, 1369, 1389, 1399, 1456, 1475, 1491, 1494, 1499, 1517, 1528, 1602, 1628, 1670, 2990, 2994, 3058, 3087, 3140, 3180, 3188, 3199, 3208, 3251, 3694
Zero-point energy: 502 kJ/mol
Entropy at 298.15 K (vibrations below 60 cm^-1 counted as 60): 418.7 J/(mol K)
Rotational constants (GHz): 1.685, 0.731, 0.569

O=C(Oc1ccccc1)c1c(F)cnc2nnsc12, C12H6FN3O2S:

Vibrational wavenumbers, cm⁻¹: 18, 31, 51, 72, 106, 153, 156, 193, 223, 279, 330, 358, 361, 404, 416, 468, 498, 515, 517, 564, 567, 571, 616, 623, 639, 698, 722, 756, 764, 783, 813, 839, 841, 874, 929, 935, 948, 983, 1006, 1020, 1029, 1045, 1096, 1153, 1174, 1185, 1224, 1237, 1275, 1313, 1325, 1344, 1349, 1376, 1422, 1492, 1493, 1529, 1594, 1621, 1644, 1652, 1774, 3191, 3192, 3200, 3209, 3216, 3220
Zero-point energy: 432 kJ/mol
Entropy at 298.15 K (vibrations below 60 cm^-1 counted as 60): 511.8 J/(mol K)
Rotational constants (GHz): 0.810, 0.197, 0.165

C=Cc1ccnc(S(C)(=O)=O)c1, C8H9NO2S:

Vibrational wavenumbers, cm⁻¹: 30, 46, 110, 127, 199, 204, 220, 278, 303, 324, 387, 431, 448, 490, 540, 549, 559, 698, 724, 757, 778, 874, 880, 925, 952, 975, 982, 993, 1008, 1014, 1066, 1112, 1138, 1188, 1253, 1270, 1308, 1337, 1348, 1376, 1431, 1455, 1463, 1466, 1504, 1591, 1640, 1684, 3064, 3158, 3166, 3169, 3182, 3187, 3199, 3219, 3252
Zero-point energy: 419 kJ/mol
Entropy at 298.15 K (vibrations below 60 cm^-1 counted as 60): 442.6 J/(mol K)
Rotational constants (GHz): 1.538, 0.563, 0.452